**Enthalpies of isomers of C10H15F3N4O2, calculated (isolated molecules, 298.15 K, ±1.2 kJ/mol)**

isomer: ΔH relative to the lowest isomer listed (kJ/mol)
CN(Cc1cnn[nH]1)[C@@H]1COC[C@H](OC(F)(F)F)C1: 0.0
CN(Cc1cnn[nH]1)[C@@H]1COC[C@@H](OC(F)(F)F)C1: 5.6